# Computed conformers (isolated molecules, atoms numbered as in the SMILES, hydrogens last, machine-learned potential, ±0.4 kJ/mol)

## CO[SiH2]COC(F)(F)F

conformer,shape,relative energy (kJ/mol)
1,C1-O2-Si3-C4 73°; O2-Si3-C4-O5 -63°; Si3-C4-O5-C6 -180°; C4-O5-C6-F7 -60°,0.0
2,C1-O2-Si3-C4 180°; O2-Si3-C4-O5 -180°; Si3-C4-O5-C6 -180°; C4-O5-C6-F7 -61°,2.4
3,C1-O2-Si3-C4 57°; O2-Si3-C4-O5 58°; Si3-C4-O5-C6 -179°; C4-O5-C6-F7 -180°,2.8
4,C1-O2-Si3-C4 172°; O2-Si3-C4-O5 -71°; Si3-C4-O5-C6 180°; C4-O5-C6-F7 60°,3.5
5,C1-O2-Si3-C4 -71°; O2-Si3-C4-O5 178°; Si3-C4-O5-C6 176°; C4-O5-C6-F7 59°,4.2

16
CO[SiH2]COC(F)(F)F conformer 1, 0.0 kJ/mol
C 0.573 -0.333 2.372
O -0.708 0.176 2.026
Si -0.960 1.183 0.773
C -0.822 0.296 -0.880
O 0.537 -0.191 -0.997
C 0.805 -0.852 -2.129
F 0.037 -1.937 -2.285
F 2.068 -1.240 -2.094
F 0.626 -0.098 -3.219
H 1.297 0.477 2.479
H 0.479 -0.850 3.322
H 0.932 -1.030 1.616
H -2.338 1.685 0.882
H 0.026 2.282 0.776
H -1.514 -0.546 -0.938
H -1.037 0.977 -1.706

16
CO[SiH2]COC(F)(F)F conformer 2, 2.4 kJ/mol
C 3.277 0.389 -0.110
O 1.898 0.563 0.173
Si 0.747 -0.436 -0.410
C -0.849 0.260 0.289
O -1.918 -0.587 -0.187
C -3.142 -0.229 0.216
F -3.269 -0.244 1.547
F -4.014 -1.079 -0.295
F -3.473 1.005 -0.184
H 3.469 0.470 -1.181
H 3.826 1.171 0.406
H 3.630 -0.581 0.242
H 0.710 -0.421 -1.885
H 0.950 -1.823 0.052
H -0.832 0.258 1.379
H -1.010 1.284 -0.052

16
CO[SiH2]COC(F)(F)F conformer 3, 2.8 kJ/mol
C -2.269 -0.061 -1.123
O -1.090 0.422 -1.745
Si -0.012 1.356 -0.962
C 0.647 0.515 0.587
O 1.257 -0.735 0.202
C 1.749 -1.457 1.216
F 2.280 -2.560 0.724
F 2.694 -0.804 1.902
F 0.807 -1.804 2.103
H -2.029 -0.781 -0.339
H -2.869 -0.556 -1.880
H -2.851 0.756 -0.691
H -0.631 2.608 -0.473
H 1.082 1.626 -1.901
H 1.388 1.152 1.075
H -0.153 0.324 1.305

16
CO[SiH2]COC(F)(F)F conformer 4, 3.5 kJ/mol
C -0.636 -1.682 2.481
O -0.703 -0.831 1.349
Si 0.360 0.378 1.101
C 0.030 1.058 -0.612
O 0.457 0.079 -1.581
C 0.276 0.435 -2.858
F 0.950 1.546 -3.182
F 0.704 -0.549 -3.628
F -1.008 0.671 -3.150
H -0.842 -1.128 3.399
H -1.387 -2.457 2.363
H 0.345 -2.151 2.562
H 0.159 1.487 2.058
H 1.750 -0.109 1.203
H 0.581 1.989 -0.763
H -1.034 1.265 -0.742

## Sc1cc(C2CCC2)no1

conformer,shape,relative energy (kJ/mol)
1,H11-S1-C2-C3 0°; C3-C4-C5-C6 -52°,0.0
2,H11-S1-C2-C3 -178°; C3-C4-C5-C6 127°,0.2
3,H11-S1-C2-C3 -180°; C3-C4-C5-C6 -72°,0.7
4,H11-S1-C2-C3 3°; C3-C4-C5-C6 180°,1.3
5,H11-S1-C2-C3 -1°; C3-C4-C5-C6 129°,3.1

19
Sc1cc(C2CCC2)no1 conformer 1, 0.0 kJ/mol
S 2.921 2.514 2.312
C 1.483 1.804 1.629
C 1.239 0.798 0.753
C -0.182 0.779 0.661
C -1.034 -0.119 -0.157
C -0.744 -0.253 -1.672
C -1.110 -1.748 -1.561
C -0.834 -1.651 -0.045
N -0.731 1.695 1.418
O 0.337 2.360 2.046
H 3.749 1.699 1.652
H 1.953 0.170 0.252
H -2.078 0.142 0.010
H 0.319 -0.120 -1.873
H -1.317 0.377 -2.348
H -2.168 -1.910 -1.760
H -0.525 -2.460 -2.139
H -1.483 -2.190 0.641
H 0.205 -1.889 0.182

19
Sc1cc(C2CCC2)no1 conformer 2, 0.2 kJ/mol
S -4.318 1.138 1.300
C -2.731 0.577 0.857
C -1.676 1.217 0.291
C -0.685 0.201 0.189
C 0.695 0.318 -0.354
C 1.890 -0.148 0.516
C 2.571 -0.645 -0.777
C 1.173 -0.688 -1.431
N -1.117 -0.945 0.655
O -2.433 -0.710 1.085
H -4.699 -0.039 1.805
H -1.606 2.247 -0.006
H 0.859 1.339 -0.697
H 1.583 -0.982 1.144
H 2.397 0.601 1.119
H 3.188 0.135 -1.220
H 3.140 -1.569 -0.731
H 1.073 -0.395 -2.473
H 0.694 -1.652 -1.271

19
Sc1cc(C2CCC2)no1 conformer 3, 0.7 kJ/mol
S 0.213 -1.189 -4.267
C 0.094 -0.469 -2.686
C 0.887 -0.577 -1.592
C 0.246 0.260 -0.633
C 0.682 0.507 0.771
C 0.446 -0.729 1.686
C -0.881 -0.085 2.140
C -0.348 1.274 1.634
N -0.836 0.814 -1.119
O -0.940 0.349 -2.443
H -0.893 -0.595 -4.728
H 1.785 -1.157 -1.478
H 1.699 0.898 0.759
H 0.407 -1.704 1.204
H 1.179 -0.754 2.491
H -1.716 -0.427 1.532
H -1.144 -0.167 3.192
H -1.038 1.930 1.113
H 0.159 1.823 2.425

19
Sc1cc(C2CCC2)no1 conformer 4, 1.3 kJ/mol
S 0.505 3.221 -3.284
C 0.085 2.013 -2.099
C 0.511 1.711 -0.847
C -0.294 0.592 -0.486
C -0.251 -0.186 0.779
C -1.218 -1.372 0.971
C -0.076 -2.123 1.691
C 0.925 -1.176 0.993
N -1.123 0.262 -1.442
O -0.884 1.173 -2.485
H 1.491 3.737 -2.545
H 1.270 2.202 -0.266
H -0.312 0.498 1.627
H -2.138 -1.182 1.517
H -1.456 -1.826 0.012
H 0.026 -3.189 1.505
H -0.101 -1.947 2.765
H 1.788 -0.826 1.555
H 1.253 -1.583 0.038

## CC(=O)NN1CC[C@@H](F)CC1=O

conformer,shape,relative energy (kJ/mol)
1,C1-C2-N4-N5 166°; C2-N4-N5-C6 82°,0.0
2,C1-C2-N4-N5 162°; C2-N4-N5-C6 87°,1.9
3,C1-C2-N4-N5 -166°; C2-N4-N5-C6 -81°,3.8
4,C1-C2-N4-N5 -164°; C2-N4-N5-C6 -85°,5.4
5,C1-C2-N4-N5 20°; C2-N4-N5-C6 -108°,9.8

## C=C(C)/C=C(\C)c1ccc(N)cc1

conformer,shape,relative energy (kJ/mol)
1,C1-C2-C4-C5 43°; C4-C5-C7-C8 -32°; C9-C10-N11-H25 157°,0.0
2,C1-C2-C4-C5 45°; C4-C5-C7-C8 40°; C9-C10-N11-H25 155°,1.2

## CC(C)c1cc(O)cc(C(N)=O)c1

conformer,shape,relative energy (kJ/mol)
1,C1-C2-C4-C5 63°; C5-C6-O7-H22 179°; C8-C9-C10-N11 -161°; C9-C10-N11-H24 172°,0.0
2,C1-C2-C4-C5 116°; C5-C6-O7-H22 -179°; C8-C9-C10-N11 162°; C9-C10-N11-H24 -21°,0.1
3,C1-C2-C4-C5 118°; C5-C6-O7-H22 1°; C8-C9-C10-N11 -19°; C9-C10-N11-H24 -172°,2.2
4,C1-C2-C4-C5 62°; C5-C6-O7-H22 1°; C8-C9-C10-N11 -20°; C9-C10-N11-H24 -21°,2.4
5,C1-C2-C4-C5 63°; C5-C6-O7-H22 0°; C8-C9-C10-N11 -159°; C9-C10-N11-H24 22°,3.8

## CC[C@@H]1CO[C@@H](N(C)C)C1

conformer,shape,relative energy (kJ/mol)
1,C1-C2-C3-C4 179°; O5-C6-N7-C8 -64°,0.0
2,C1-C2-C3-C4 -64°; O5-C6-N7-C8 62°,0.4
3,C1-C2-C3-C4 -177°; O5-C6-N7-C8 54°,3.6
4,C1-C2-C3-C4 180°; O5-C6-N7-C8 -55°,5.3
5,C1-C2-C3-C4 -67°; O5-C6-N7-C8 -175°,5.6